# Windmill cut from germanium, Ge23H28, heated, 1.5 ps at each temperature, computed

temperature (K): 300, 700, 1100, 1600, 2200
bonds left from before heating: 100%, 100%, 100%, 100%, 100%
pieces: 1, 1, 1, 1, 1
outcome: holds its shape, holds its shape, holds its shape, holds its shape, holds its shape

Relaxed (Å):
Ge (-2.56, -0.18, -8.17); Ge (-2.69, 0.24, -3.04); Ge (-0.65, -1.37, -9.02); Ge (-0.93, -1.17, -3.89); Ge (-1.46, 1.56, -6.92); Ge (-1.40, 1.58, -1.52); Ge (0.03, -0.05, -10.92); Ge (0.06, 0.22, -5.61); Ge (-0.23, -0.12, -0.27); Ge (-0.05, 2.95, -8.32); Ge (0.55, 2.71, -2.45); Ge (1.13, -1.08, -7.36); Ge (0.77, -1.33, -2.12); Ge (1.34, 1.65, -9.82); Ge (1.59, 1.51, -4.29); Ge (1.30, 1.19, 1.05); Ge (1.38, 4.33, -6.95); Ge (2.80, 0.26, -8.49); Ge (2.73, -0.20, -3.03); Ge (2.92, 2.97, -5.67); Ge (2.23, 2.59, -0.68); Ge (4.25, 1.52, -7.05); Ge (4.00, 1.16, -1.50); H (-3.44, 0.32, -9.31); H (-3.41, -1.02, -7.21); H (-3.35, 1.01, -4.18); H (-3.76, -0.51, -2.25); H (-0.92, -2.84, -9.35); H (-1.39, -2.54, -4.41); H (-2.37, 2.44, -6.08); H (-2.21, 2.54, -0.65); H (0.89, -0.82, -11.91); H (-1.19, 0.51, -11.65); H (-1.15, -1.04, 0.53); H (-0.94, 3.87, -9.17); H (0.24, 4.17, -2.84); H (1.67, -2.41, -6.83); H (1.06, -2.79, -1.77); H (2.09, 2.59, -10.77); H (0.53, 1.95, 2.12); H (2.40, 0.37, 1.72); H (0.54, 5.14, -5.97); H (2.15, 5.30, -7.84); H (3.62, -0.63, -9.43); H (3.54, -1.15, -3.91); H (3.81, 3.86, -4.79); H (2.71, 3.96, -0.20); H (5.05, 0.58, -6.14); H (5.25, 2.31, -7.90); H (4.66, 0.40, -0.35); H (5.07, 1.89, -2.30)